# Tautomers, computed (isolated molecules, 298.15 K, from a machine-learned potential, ±3 kJ/mol)

tautomer A: tautomer B; ΔH (A to B) (kJ/mol); ΔG (A to B) (kJ/mol)
C=C(O)c1ccc2ccc([N+](=O)[O-])cc2n1: CC(=O)c1ccc2ccc([N+](=O)[O-])cc2n1; -32.1; -35.4